Calculated positions (nm), relaxed molecules. Atoms in the order of the SMILES, hydrogens last

atom	x (nm)	y (nm)	z (nm)
F1	0.0102	0.0127	-0.3114
C2	-0.0658	-0.0269	-0.2033
C3	0.0099	-0.0174	-0.0744
C4	0.1340	0.0313	-0.0713
C5	0.2183	0.0377	0.0510
F6	0.3450	-0.0016	0.0203
F7	0.2278	0.1663	0.0959
C8	-0.0667	-0.0684	0.0428
C9	-0.1930	0.0031	0.0848
C10	-0.0721	0.0058	0.1734
H11	-0.1548	0.0361	-0.2000
H12	-0.0975	-0.1301	-0.2202
H13	0.1808	0.0672	-0.1619
H14	0.1831	-0.0238	0.1332
H15	-0.0715	-0.1764	0.0493
H16	-0.2177	0.0947	0.0332
H17	-0.2775	-0.0570	0.1145
H18	-0.0184	0.0992	0.1802
H19	-0.0741	-0.0527	0.2640

Bonds of each atom but hydrogen, with their lengths:
F1: C2 0.1379
C2: F1 0.1379, C3 0.1498, H11 0.1091, H12 0.1093
C3: C2 0.1498, C4 0.1333, C8 0.1490
C4: C3 0.1333, C5 0.1487, H13 0.1081
C5: C4 0.1487, F6 0.1362, F7 0.1365, H14 0.1085
F6: C5 0.1362
F7: C5 0.1365
C8: C3 0.1490, C9 0.1511, C10 0.1503, H15 0.1083
C9: C8 0.1511, C10 0.1499, H16 0.1080, H17 0.1079
C10: C8 0.1503, C9 0.1499, H18 0.1080, H19 0.1079

Double bond: C3=C4

C3=C4 E: C2 and C5 on opposite sides

SMILES: FC/C(=C/C(F)F)C1CC1


atom	x (nm)	y (nm)	z (nm)
C1	0.1511	0.3518	-0.0752
C2	0.0662	0.2778	-0.1461
C3	0.0845	0.1316	-0.1699
C4	-0.0351	0.0497	-0.1287
O5	-0.1392	0.0958	-0.0880
C6	-0.0217	-0.1025	-0.1461
O7	0.0643	-0.1472	-0.2184
C8	-0.1191	-0.1875	-0.0678
C9	-0.0777	-0.1882	0.0764
C10	-0.1203	-0.1056	0.1768
C11	-0.0546	-0.1307	0.3004
C12	0.0376	-0.2310	0.2910
S13	0.0448	-0.2954	0.1325
H14	0.2392	0.3084	-0.0298
H15	0.1348	0.4576	-0.0607
H16	-0.0219	0.3234	-0.1893
H17	0.1720	0.0928	-0.1173
H18	0.1024	0.1095	-0.2755
H19	-0.2187	-0.1445	-0.0756
H20	-0.1183	-0.2876	-0.1105
H21	-0.1955	-0.0297	0.1616
H22	-0.0748	-0.0770	0.3917
H23	0.1008	-0.2710	0.3685

Bonds of each atom but hydrogen, with their lengths:
C1: C2 0.1331, H14 0.1082, H15 0.1080
C2: C1 0.1331, C3 0.1493, H16 0.1082
C3: C2 0.1493, C4 0.1507, H17 0.1092, H18 0.1094
C4: C3 0.1507, O5 0.1209, C6 0.1538
O5: C4 0.1209
C6: C4 0.1538, O7 0.1209, C8 0.1511
O7: C6 0.1209
C8: C6 0.1511, C9 0.1500, H19 0.1088, H20 0.1088
C9: C8 0.1500, C10 0.1368, S13 0.1722
C10: C9 0.1368, C11 0.1422, H21 0.1079
C11: C10 0.1422, C12 0.1366, H22 0.1078
C12: C11 0.1366, S13 0.1712, H23 0.1077
S13: C9 0.1722, C12 0.1712

Double bonds: C1=C2, C4=O5, C6=O7
Aromatic bonds: C9:C10, C9:S13, C10:C11, C11:C12, C12:S13

SMILES: C=CCC(=O)C(=O)Cc1cccs1


atom	x (nm)	y (nm)	z (nm)
C1	0.1535	-0.1920	0.3181
O2	0.1219	-0.2378	0.1881
C3	0.0524	-0.1528	0.1081
C4	0.0125	-0.0248	0.1452
C5	-0.0586	0.0537	0.0547
C6	-0.0909	0.0062	-0.0717
C7	-0.1659	0.0913	-0.1691
O8	-0.0774	0.1512	-0.2671
C9	-0.0171	0.2621	-0.2266
O10	-0.0338	0.3193	-0.1221
O11	0.0667	0.3022	-0.3230
C12	-0.0503	-0.1227	-0.1073
C13	0.0206	-0.2018	-0.0189
H14	0.2071	-0.2732	0.3661
H15	0.0633	-0.1693	0.3749
H16	0.2173	-0.1035	0.3143
H17	0.0362	0.0149	0.2427
H18	-0.0878	0.1540	0.0827
H19	-0.2208	0.1706	-0.1189
H20	-0.2339	0.0318	-0.2295
H21	0.1072	0.3832	-0.2901
H22	-0.0747	-0.1612	-0.2055
H23	0.0523	-0.3016	-0.0454

Bonds of each atom but hydrogen, with their lengths:
C1: O2 0.1414, H14 0.1085, H15 0.1090, H16 0.1092
O2: C1 0.1414, C3 0.1359
C3: O2 0.1359, C4 0.1391, C13 0.1398
C4: C3 0.1391, C5 0.1393, H17 0.1079
C5: C4 0.1393, C6 0.1388, H18 0.1082
C6: C5 0.1388, C7 0.1495, C12 0.1398
C7: C6 0.1495, O8 0.1450, H19 0.1087, H20 0.1087
O8: C7 0.1450, C9 0.1326
C9: O8 0.1326, O10 0.1203, O11 0.1339
O10: C9 0.1203
O11: C9 0.1339, H21 0.0964
C12: C6 0.1398, C13 0.1382, H22 0.1083
C13: C3 0.1398, C12 0.1382, H23 0.1080

Double bond: C9=O10
Aromatic bonds: C3:C4, C3:C13, C4:C5, C5:C6, C6:C12, C12:C13

SMILES: COc1ccc(COC(=O)O)cc1